**Bonds broken and formed, computed (isolated molecules, 298.15 K, bond dissociation enthalpies in kcal/mol, machine-learned potential, ±0.6 kcal/mol)**

COc1ccc(S(C)(=O)=O)cc1S(N)(=O)=O + methane (C) -> dimethyl sulfone (CS(C)(=O)=O) + COc1ccccc1S(N)(=O)=O; broken S-C in COc1ccc(S(C)(=O)=O)cc1S(N)(=O)=O 83.2, C-H in methane (C) 104.7; formed S-C in dimethyl sulfone (CS(C)(=O)=O) 72.3, C-H in COc1ccccc1S(N)(=O)=O 113.8; ΔH 187.9 - 186.1 = 1.8 kcal/mol